Relaxed molecules: computed positions (bohr); atoms in the order of the SMILES, hydrogens last

27
C11H10ClNO4
C 0.124 3.550 -4.664
C -0.673 1.205 -4.227
C -1.474 0.188 -1.712
O -1.162 2.200 0.118
C -2.599 2.068 2.169
O -4.169 0.494 2.621
C -2.052 4.200 4.006
N -0.101 5.964 3.015
O 2.084 5.572 3.635
O -0.830 7.649 1.618
C 0.052 -2.075 -0.894
C -1.153 -4.277 -0.110
C 0.244 -6.365 0.658
C 2.861 -6.213 0.656
Cl 4.620 -8.796 1.617
C 4.102 -4.023 -0.097
C 2.685 -1.962 -0.882
H 0.245 4.941 -3.177
H 0.663 4.117 -6.549
H -0.777 -0.161 -5.748
H -3.469 -0.325 -1.746
H -1.347 3.406 5.758
H -3.770 5.275 4.309
H -3.194 -4.351 -0.073
H -0.677 -8.081 1.263
H 6.141 -3.952 -0.076
H 3.625 -0.251 -1.487

Bonds of each atom but hydrogen, with their lengths:
C1: C2 2.515, H18 2.040, H19 2.041
C2: C1 2.515, C3 2.829, H20 2.047
C3: C2 2.829, O4 2.738, C11 2.849, H21 2.060
O4: C3 2.738, C5 2.508
C5: O4 2.508, O6 2.269, C7 2.867
O6: C5 2.269
C7: C5 2.867, N8 2.811, H22 2.049, H23 2.049
N8: C7 2.811, O9 2.305, O10 2.307
O9: N8 2.305
O10: N8 2.307
C11: C3 2.849, C12 2.630, C17 2.635
C12: C11 2.630, C13 2.627, H24 2.043
C13: C12 2.627, C14 2.621, H25 2.039
C14: C13 2.621, Cl15 3.269, C16 2.627
Cl15: C14 3.269
C16: C14 2.627, C17 2.621, H26 2.040
C17: C11 2.635, C16 2.621, H27 2.044

Double bonds: C1=C2, C5=O6, N8=O9
Aromatic bonds: C11:C12, C11:C17, C12:C13, C13:C14, C14:C16, C16:C17

C3 [C@H]: H21, O4, C11 anticlockwise seen from C2

SMILES: C=C[C@H](OC(=O)C[N+](=O)[O-])c1ccc(Cl)cc1

---

26
C10H14BN
C 4.030 2.205 -3.677
C 1.917 3.589 -3.624
C 1.966 6.420 -3.700
C -0.657 2.374 -3.355
B -1.047 2.127 -0.420
C -1.211 -0.383 1.026
C -1.170 -2.763 -0.155
C -1.325 -4.986 1.208
C -1.530 -4.922 3.846
N -1.786 -7.139 5.211
C -1.585 -2.579 5.069
C -1.427 -0.373 3.675
H 5.868 3.086 -3.807
H 3.960 0.163 -3.599
H 3.890 7.144 -3.694
H 0.960 7.203 -2.080
H 1.009 7.102 -5.395
H -2.085 3.611 -4.190
H -0.706 0.572 -4.351
H -1.118 4.039 0.794
H -1.012 -2.873 -2.190
H -1.294 -6.795 0.250
H -1.125 -8.706 4.362
H -1.297 -7.035 7.043
H -1.758 -2.509 7.106
H -1.463 1.425 4.649

Bonds of each atom but hydrogen, with their lengths:
C1: C2 2.526, H13 2.042, H14 2.045
C2: C1 2.526, C3 2.832, C4 2.859
C3: C2 2.832, H15 2.056, H16 2.061, H17 2.063
C4: C2 2.859, B5 2.971, H18 2.066, H19 2.060
B5: C4 2.971, C6 2.901, H20 2.266
C6: B5 2.901, C7 2.657, C12 2.658
C7: C6 2.657, C8 2.612, H21 2.044
C8: C7 2.612, C9 2.647, H22 2.047
C9: C8 2.647, N10 2.616, C11 2.644
N10: C9 2.616, H23 1.901, H24 1.899
C11: C9 2.644, C12 2.614, H25 2.046
C12: C6 2.658, C11 2.614, H26 2.045

Double bond: C1=C2
Aromatic bonds: C6:C7, C6:C12, C7:C8, C8:C9, C9:C11, C11:C12

SMILES: C=C(C)CBc1ccc(N)cc1

---

13
C4H5BrO2S
O 0.093 -1.177 2.817
C -0.005 -0.064 0.831
C 0.149 -1.180 -1.705
C 0.440 -3.682 -1.921
S 0.670 -5.439 -4.672
O -0.287 2.479 0.676
C -0.451 3.670 3.067
Br -0.801 7.231 2.470
H 0.022 0.073 -3.311
H 0.554 -4.813 -0.217
H 0.459 -3.503 -6.287
H 1.259 3.373 4.156
H -2.103 3.034 4.095

Bonds of each atom but hydrogen, with their lengths:
O1: C2 2.279
C2: O1 2.279, C3 2.775, O6 2.563
C3: C2 2.775, C4 2.528, H9 2.041
C4: C3 2.528, S5 3.272, H10 2.048
S5: C4 3.272, H11 2.530
O6: C2 2.563, C7 2.676
C7: O6 2.676, Br8 3.628, H12 2.049, H13 2.047
Br8: C7 3.628

Double bonds: O1=C2, C3=C4

C3=C4 E: C2 and S5 on opposite sides

SMILES: O=C(/C=C/S)OCBr

---

18
C5H8N2O3
C -5.519 3.820 -1.832
C -4.349 3.147 0.294
N -2.204 1.620 0.348
C -1.078 0.986 2.557
O -1.759 1.637 4.644
N 1.066 -0.569 2.327
C 2.145 -1.523 0.182
O 1.421 -1.171 -1.961
O 4.155 -2.926 0.793
C 5.430 -4.019 -1.333
H -4.861 3.211 -3.667
H -7.170 5.006 -1.741
H -4.977 3.735 2.143
H -1.432 0.939 -1.262
H 1.870 -1.013 3.992
H 6.117 -2.546 -2.583
H 6.991 -5.080 -0.536
H 4.160 -5.256 -2.364

Bonds of each atom but hydrogen, with their lengths:
C1: C2 2.518, H11 2.042, H12 2.035
C2: C1 2.518, N3 2.634, H13 2.039
N3: C2 2.634, C4 2.559, H14 1.911
C4: N3 2.559, O5 2.290, N6 2.659
O5: C4 2.290
N6: C4 2.659, C7 2.584, H15 1.902
C7: N6 2.584, O8 2.289, O9 2.526
O8: C7 2.289
O9: C7 2.526, C10 2.709
C10: O9 2.709, H16 2.050, H17 2.049, H18 2.051

Double bonds: C1=C2, C4=O5, C7=O8

SMILES: C=CNC(=O)NC(=O)OC